# Reaction enthalpies from bond strengths (calculated, isolated molecules, 298.15 K, bond dissociation enthalpies in kJ/mol, ±2 kJ/mol)

COC(C)=NCC(C)=O + hydrogen peroxide (OO) → methanol (CO) + COC(O)=NCC(C)=O; broken C-C in COC(C)=NCC(C)=O 401.3, O-O in hydrogen peroxide (OO) 209.5; formed C-O in methanol (CO) 384.1, C-O in COC(O)=NCC(C)=O 466.3; ΔH 610.8 - 850.4 = -239.6 kJ/mol